## Calculated acidities (gas phase, 298.15 K, from a machine-learned potential, ±2 kJ/mol)

### CS(=O)C(=S)CC#N

| ion formed | atom | deprotonation enthalpy (kJ/mol) |
| --- | --- | --- |
| CS(=O)C(=S)[CH-]C#N | C | 1313 |

### CC(COC(F)(F)F)OC(=O)Cc1ccccc1

| ion formed | atom | deprotonation enthalpy (kJ/mol) |
| --- | --- | --- |
| CC(COC(F)(F)F)OC(=O)[CH-]c1ccccc1 | C | 1445 |

### COC(C)(O)[SiH3]

| ion formed | atom | deprotonation enthalpy (kJ/mol) |
| --- | --- | --- |
| COC(C)([O-])[SiH3] | O | 1494 |

### C=CCNC(=O)c1cccc(C)c1

| ion formed | atom | deprotonation enthalpy (kJ/mol) |
| --- | --- | --- |
| C=CC[N-]C(=O)c1cccc(C)c1 | N | 1469 |

### CCCNC(=O)C(N)C#N

| ion formed | atom | deprotonation enthalpy (kJ/mol) |
| --- | --- | --- |
| CCC[N-]C(=O)C(N)C#N | N | 1441 |
| CCCNC(=O)[C-](N)C#N | C | 1449 |
| CCCNC(=O)C([NH-])C#N | N | 1515 |

### NC(=O)c1ncn[nH]1

| ion formed | atom | deprotonation enthalpy (kJ/mol) |
| --- | --- | --- |
| [NH-]C(=O)c1ncn[nH]1 | N | 1464 |